Enthalpies of homolysis (calculated, isolated molecules, 298.15 K, from a machine-learned potential, ±1.8 kJ/mol):

**CCSCBr**

| bond | radicals formed | enthalpy of homolysis (kJ/mol) |
| --- | --- | --- |
| C-Br | [CH2]SCC + [Br] | 262.2 |
| C-S | CC[S] + [CH2]Br | 305.6 |
| C-S | [CH2]C + [S]CBr | 315.3 |
| C-C | [CH3] + [CH2]SCBr | 350.9 |
| C-H | CCS[CH]Br + [H] | 387.1 |
| C-H | C[CH]SCBr + [H] | 393.6 |
| C-H | [CH2]CSCBr + [H] | 419.8 |

**CCSCC**

| bond | radicals formed | enthalpy of homolysis (kJ/mol) |
| --- | --- | --- |
| C-S | [CH2]C + CC[S] | 304.1 |
| C-C | [CH3] + [CH2]SCC | 341.8 |
| C-H | C[CH]SCC + [H] | 386.2 |
| C-H | [CH2]CSCC + [H] | 420.0 |

**CCSCC#N**

| bond | radicals formed | enthalpy of homolysis (kJ/mol) |
| --- | --- | --- |
| C-S | CC[S] + [CH2]C#N | 272.5 |
| C-S | [CH2]C + N#CC[S] | 318.2 |
| C-H | CCS[CH]C#N + [H] | 351.4 |
| C-C | [CH3] + [CH2]SCC#N | 352.4 |
| C-H | C[CH]SCC#N + [H] | 394.5 |
| C-H | [CH2]CSCC#N + [H] | 420.1 |
| C-C | [CH2]SCC + [C]#N | 465.1 |

**CCSCC(=O)O**

| bond | radicals formed | enthalpy of homolysis (kJ/mol) |
| --- | --- | --- |
| C-S | CC[S] + [CH2]C(=O)O | 287.1 |
| C-S | [CH2]C + O=C(O)C[S] | 314.1 |
| C-C | [CH3] + [CH2]SCC(=O)O | 349.2 |
| C-C | [CH2]SCC + O=[C]O | 350.7 |
| C-H | CCS[CH]C(=O)O + [H] | 357.2 |
| C-H | C[CH]SCC(=O)O + [H] | 393.1 |
| C-H | [CH2]CSCC(=O)O + [H] | 419.7 |
| O-H | CCSCC([O])=O + [H] | 443.7 |
| C-O | CCSC[C]=O + [OH] | 454.7 |

**CCSCC(C)(C)C**

| bond | radicals formed | enthalpy of homolysis (kJ/mol) |
| --- | --- | --- |
| C-S | [CH2]C + CC(C)(C)C[S] | 300.4 |
| C-S | CC[S] + [CH2]C(C)(C)C | 307.9 |
| C-C | [CH2]SCC + C[C](C)C | 329.4 |
| C-C | [CH3] + [CH2]SCC(C)(C)C | 342.0 |
| C-C | CCSC[C](C)C + [CH3] | 357.1 |
| C-H | C[CH]SCC(C)(C)C + [H] | 386.4 |
| C-H | CCS[CH]C(C)(C)C + [H] | 387.5 |
| C-H | [CH2]CSCC(C)(C)C + [H] | 420.3 |
| C-H | [CH2]C(C)(C)CSCC + [H] | 428.0 |

**CCSCC(N)=O**

| bond | radicals formed | enthalpy of homolysis (kJ/mol) |
| --- | --- | --- |
| C-S | CC[S] + [CH2]C(N)=O | 298.7 |
| C-S | [CH2]C + NC(=O)C[S] | 310.3 |
| C-C | [CH2]SCC + N[C]=O | 337.3 |
| C-C | [CH3] + [CH2]SCC(N)=O | 349.0 |
| C-H | CCS[CH]C(N)=O + [H] | 370.3 |
| C-H | C[CH]SCC(N)=O + [H] | 392.1 |
| C-N | CCSC[C]=O + [NH2] | 419.5 |
| C-H | [CH2]CSCC(N)=O + [H] | 420.6 |
| N-H | CCSCC([NH])=O + [H] | 473.4 |

**CCSCC1CC1**

| bond | radicals formed | enthalpy of homolysis (kJ/mol) |
| --- | --- | --- |
| C-S | CC[S] + [CH2]C1CC1 | 296.4 |
| C-S | [CH2]C + [S]CC1CC1 | 306.0 |
| C-C | [CH3] + [CH2]SCC1CC1 | 344.4 |
| C-C | [CH2]SCC + [CH]1CC1 | 380.4 |
| C-H | CCS[CH]C1CC1 + [H] | 384.1 |
| C-H | C[CH]SCC1CC1 + [H] | 389.8 |
| C-H | [CH2]CSCC1CC1 + [H] | 419.9 |
| C-H | CCSC[C]1CC1 + [H] | 447.0 |
| C-H | CCSCC1[CH]C1 + [H] | 454.3 |

**CCSCC=O**

| bond | radicals formed | enthalpy of homolysis (kJ/mol) |
| --- | --- | --- |
| C-S | CC[S] + [CH2]C=O | 281.0 |
| C-S | [CH2]C + O=CC[S] | 313.3 |
| C-C | [CH2]SCC + [CH]=O | 319.4 |
| C-H | CCS[CH]C=O + [H] | 348.1 |
| C-C | [CH3] + [CH2]SCC=O | 349.4 |
| C-H | CCSC[C]=O + [H] | 378.1 |
| C-H | C[CH]SCC=O + [H] | 392.6 |
| C-H | [CH2]CSCC=O + [H] | 420.2 |